Calculated bonds broken and formed (gas phase, 298.15 K, bond dissociation enthalpies in kJ/mol, ±2 kJ/mol):

O=CCN=CCCl + chlorine (ClCl) → O=CCN=CC(Cl)Cl + hydrogen chloride (Cl): ΔH -108.7 kJ/mol
  broken: C-H in O=CCN=CCCl 362.9, Cl-Cl in chlorine (ClCl) 242.0
  formed: C-Cl in O=CCN=CC(Cl)Cl 282.5, H-Cl in hydrogen chloride (Cl) 431.1